**Conformers, computed (isolated molecules, atoms numbered as in the SMILES, hydrogens last, machine-learned potential, ±0.4 kJ/mol)**

CS/C(N)=C/c1c(CO)c(Nc2cc[nH]c2)nc2ncccc12

conformer: shape | ΔE (kJ/mol)
- 1: C1-S2-C3-N4 -60°; S2-C3-N4-H27 -156°; C3-C5-C6-C7 61°; C6-C7-C8-O9 -117°; C7-C8-O9-H32 75°; hydrogen bond N11-H···O9 2.12 Å | 0.0
- 2: C1-S2-C3-N4 57°; S2-C3-N4-H27 35°; C3-C5-C6-C7 -68°; C6-C7-C8-O9 -126°; C7-C8-O9-H32 175°; hydrogen bond N11-H···O9 1.98 Å | 13.6
- 3: C1-S2-C3-N4 -53°; S2-C3-N4-H27 -169°; C3-C5-C6-C7 118°; C6-C7-C8-O9 124°; C7-C8-O9-H32 -57°; hydrogen bond N11-H···O9 2.03 Å | 18.2
- 4: C1-S2-C3-N4 -53°; S2-C3-N4-H27 -35°; C3-C5-C6-C7 -57°; C6-C7-C8-O9 118°; C7-C8-O9-H32 -178°; hydrogen bond N11-H···O9 2.06 Å | 19.5

CS[C@H](N)/C(=C/C(F)(F)F)N(CNO)c1nncnc1CO

- 1: C1-S2-C3-N4 -62°; S2-C3-N4-H27 -54°; S2-C3-C5-C6 158°; C5-C6-C7-F8 -12°; C3-C5-N11-C12 -63° | 0.0
- 2: C1-S2-C3-N4 -58°; S2-C3-N4-H27 69°; S2-C3-C5-C6 156°; C5-C6-C7-F8 -20°; C3-C5-N11-C12 122° | 3.1
- 3: C1-S2-C3-N4 -172°; S2-C3-N4-H27 -59°; S2-C3-C5-C6 28°; C5-C6-C7-F8 -157°; C3-C5-N11-C12 93°; hydrogen bond O22-H···N19 2.01 Å | 9.3
- 4: C1-S2-C3-N4 57°; S2-C3-N4-H27 -63°; S2-C3-C5-C6 -10°; C5-C6-C7-F8 162°; C3-C5-N11-C12 -105°; hydrogen bond N13-H···N16 2.24 Å | 11.8
- 5: C1-S2-C3-N4 -68°; S2-C3-N4-H27 -45°; S2-C3-C5-C6 131°; C5-C6-C7-F8 142°; C3-C5-N11-C12 -83°; hydrogen bond O22-H···N19 1.94 Å | 21.6

CS[C@H](N)[C@@]1(N)C[C@]1(C)OC(F)(F)F

- 1: C1-S2-C3-N4 -55°; S2-C3-N4-H19 164°; S2-C3-C5-N6 70°; C3-C5-N6-H21 -71°; C7-C8-O10-C11 -159° | 0.0
- 2: C1-S2-C3-N4 -57°; S2-C3-N4-H19 56°; S2-C3-C5-N6 70°; C3-C5-N6-H21 169°; C7-C8-O10-C11 86° | 1.6
- 3: C1-S2-C3-N4 58°; S2-C3-N4-H19 40°; S2-C3-C5-N6 77°; C3-C5-N6-H21 150°; C7-C8-O10-C11 -159° | 3.6
- 4: C1-S2-C3-N4 -58°; S2-C3-N4-H19 178°; S2-C3-C5-N6 67°; C3-C5-N6-H21 66°; C7-C8-O10-C11 -155° | 6.1
- 5: C1-S2-C3-N4 -161°; S2-C3-N4-H19 60°; S2-C3-C5-N6 51°; C3-C5-N6-H21 -60°; C7-C8-O10-C11 -156° | 9.2

CS[C@H](N)[C@@]1(N)C[C@@]1(C)OC(F)(F)F

- 1: C1-S2-C3-N4 -178°; S2-C3-N4-H19 -56°; S2-C3-C5-N6 54°; C3-C5-N6-H21 -41°; C7-C8-O10-C11 -86° | 0.0
- 2: C1-S2-C3-N4 -162°; S2-C3-N4-H19 59°; S2-C3-C5-N6 53°; C3-C5-N6-H21 -56°; C7-C8-O10-C11 -57° | 2.7
- 3: C1-S2-C3-N4 -162°; S2-C3-N4-H19 60°; S2-C3-C5-N6 53°; C3-C5-N6-H21 -55°; C7-C8-O10-C11 -86° | 3.5
- 4: C1-S2-C3-N4 -61°; S2-C3-N4-H19 178°; S2-C3-C5-N6 61°; C3-C5-N6-H21 -50°; C7-C8-O10-C11 -86° | 7.4
- 5: C1-S2-C3-N4 62°; S2-C3-N4-H19 169°; S2-C3-C5-N6 -50°; C3-C5-N6-H21 -68°; C7-C8-O10-C11 -85°; hydrogen bond N4-H···O10 2.11 Å | 11.5

CS[C@H](N)[C@H]1CCC[C@H]1N

- 1: C1-S2-C3-N4 -59°; S2-C3-N4-H15 172°; S2-C3-C5-C6 -175°; C8-C9-N10-H25 -57° | 0.0
- 2: C1-S2-C3-N4 65°; S2-C3-N4-H15 60°; S2-C3-C5-C6 -170°; C8-C9-N10-H25 -172° | 0.2
- 3: C1-S2-C3-N4 -168°; S2-C3-N4-H15 -62°; S2-C3-C5-C6 62°; C8-C9-N10-H25 51° | 3.8
- 4: C1-S2-C3-N4 -171°; S2-C3-N4-H15 -68°; S2-C3-C5-C6 62°; C8-C9-N10-H25 169°; hydrogen bond N10-H···N4 2.21 Å | 6.7
- 5: C1-S2-C3-N4 62°; S2-C3-N4-H15 58°; S2-C3-C5-C6 -179°; C8-C9-N10-H25 42° | 10.3

CS[C@H](N)[C@H]1CCC[C@@H]1N

- 1: C1-S2-C3-N4 36°; S2-C3-N4-H15 -71°; S2-C3-C5-C6 -65°; C8-C9-N10-H25 60° | 0.0
- 2: C1-S2-C3-N4 -62°; S2-C3-N4-H15 72°; S2-C3-C5-C6 73°; C8-C9-N10-H25 -51° | 0.1
- 3: C1-S2-C3-N4 63°; S2-C3-N4-H15 58°; S2-C3-C5-C6 -176°; C8-C9-N10-H25 172° | 0.2
- 4: C1-S2-C3-N4 -168°; S2-C3-N4-H15 62°; S2-C3-C5-C6 73°; C8-C9-N10-H25 68° | 4.6
- 5: C1-S2-C3-N4 67°; S2-C3-N4-H15 56°; S2-C3-C5-C6 -175°; C8-C9-N10-H25 65° | 5.4